Geometry, calculated (isolated molecules, Å, at the energy minimum):

CC(=O)C[C@@H]1C(=O)OC[C@H]1CN, C8H13NO3

25
CC(=O)C[C@@H]1C(=O)OC[C@H]1CN
O 2.64 0.27 -1.48
C -0.46 1.92 -0.27
O -2.05 -0.75 0.25
H -1.38 -3.14 2.08
H 0.75 -0.99 1.63
H 2.46 2.26 -1.06
H -1.04 1.75 0.65
C 0.81 1.07 -0.22
C 2.01 -0.82 -0.99
H -0.16 2.97 -0.27
H 1.29 1.63 -2.25
C 0.64 -0.43 -0.46
H 1.29 1.22 0.76
O 2.50 -1.92 -1.01
H -1.83 2.43 -1.69
H -2.78 -2.06 2.27
C 0.23 -1.29 0.71
H -1.82 0.84 -1.32
H -0.06 -0.58 -1.29
H -1.23 -1.71 3.08
C 1.81 1.43 -1.31
C -1.70 -2.10 2.18
H 0.55 -2.33 0.52
C -1.25 -1.32 0.98
N -1.22 1.65 -1.48

Rotational constants (GHz): 1.213, 0.762, 0.520

C=C[C@H](CC(C)=O)C[C@@H](C=C)CN, C11H19NO

32
C=C[C@H](CC(C)=O)C[C@@H](C=C)CN
H 1.45 -2.60 -1.04
H -1.83 0.30 0.57
H 1.03 1.55 -3.63
N -1.63 -3.75 0.57
H -1.82 -3.78 -0.42
H 0.75 3.11 0.87
C 1.44 1.95 -1.56
H 0.62 3.17 -3.10
C 0.27 1.13 -1.04
C 0.20 1.02 0.48
C 1.67 -2.47 0.01
C -1.08 2.75 1.81
H -1.88 2.07 2.07
H -0.71 -4.15 0.70
C -0.58 -1.44 0.44
H -0.88 -0.01 2.01
C -1.65 -2.37 1.03
H 1.19 0.69 0.81
H -0.66 1.55 -1.44
H -2.64 -1.95 0.82
O 2.39 2.23 -0.86
H 2.33 2.74 -3.34
C 1.36 2.37 -3.00
C -0.03 2.38 1.08
H -1.55 -2.38 2.12
H 0.39 0.14 -1.50
C -0.84 -0.01 0.92
H -1.15 3.76 2.19
H -0.67 -1.50 -0.65
H 2.64 -2.80 0.36
H 1.04 -1.79 1.89
C 0.79 -1.91 0.84

Rotational constants (GHz): 1.026, 0.437, 0.358

Nc1ccc([C@@H]2C[C@@H]2B(O)O)cc1, C9H12BNO2

25
Nc1ccc([C@@H]2C[C@@H]2B(O)O)cc1
H -1.95 -1.14 0.38
H 0.25 2.20 3.96
N -0.57 1.68 3.69
H 0.74 2.79 1.67
H -0.78 0.96 4.37
C 0.15 1.92 1.39
O 2.87 -1.52 -2.31
C -0.64 0.40 -0.33
H -1.88 -0.43 2.73
C -1.35 -0.28 0.66
H -1.13 0.72 -2.42
C 0.50 -0.76 -2.40
C 0.11 1.51 0.07
H 3.58 -1.82 -1.73
H 0.69 2.05 -0.67
B 1.74 -1.25 -1.61
H 0.98 -1.16 0.20
H -1.46 -1.65 -3.02
H 0.68 -0.49 -3.43
C -1.31 0.12 1.99
C -0.85 -1.43 -2.16
C -0.56 1.23 2.37
H -0.88 -2.17 -1.38
C -0.67 -0.01 -1.76
O 1.77 -1.47 -0.26

Rotational constants (GHz): 1.574, 0.473, 0.427

Clc1ccc(/C=C\CC2CC2)cc1, C12H13Cl

26
Clc1ccc(/C=C\CC2CC2)cc1
H -0.03 -1.46 2.36
C -1.51 0.78 2.56
H 1.67 -0.34 -1.14
C 0.34 -1.69 -2.09
C 0.96 -1.50 -3.44
C 1.43 -2.62 -2.56
H 1.01 1.53 0.43
H 0.86 -2.39 0.41
H -0.01 0.15 -1.06
H -0.66 -2.10 -2.07
H 1.62 -0.65 -3.57
H 2.40 -2.52 -2.10
C -1.43 3.13 2.11
H 0.11 3.80 0.78
C -2.02 2.06 2.77
H 0.37 -1.75 -4.31
C -0.44 0.56 1.69
C 0.05 -0.81 1.49
C 0.15 1.67 1.06
C 0.65 -0.71 -0.99
C -0.35 2.95 1.27
H -1.96 -0.06 3.07
H -2.85 2.22 3.43
H 1.16 -3.63 -2.84
C 0.54 -1.35 0.37
Cl -2.06 4.73 2.37

Rotational constants (GHz): 1.846, 0.252, 0.231